# Conformers (computed, gas phase, atoms numbered as in the SMILES, hydrogens last, ±0.1 kcal/mol)

## C[Si](C)(C)c1ccccc1OC(=O)c1nnon1

| conformer | shape | relative energy (kcal/mol) |
| --- | --- | --- |
| 1 | C1-Si2-C5-C6 121°; C9-C10-O11-C12 -67°; C10-O11-C12-O13 2°; O11-C12-C14-N15 -178° | 0.00 |
| 2 | C1-Si2-C5-C6 121°; C9-C10-O11-C12 -63°; C10-O11-C12-O13 3°; O11-C12-C14-N15 4° | 0.28 |
| 3 | C1-Si2-C5-C6 -50°; C9-C10-O11-C12 -102°; C10-O11-C12-O13 -1°; O11-C12-C14-N15 2° | 1.74 |
| 4 | C1-Si2-C5-C6 -5°; C9-C10-O11-C12 62°; C10-O11-C12-O13 -166°; O11-C12-C14-N15 -139° | 4.74 |

## Cc1nncc(C[C@@H]2CS2)c1N

| conformer | shape | relative energy (kcal/mol) |
| --- | --- | --- |
| 1 | C5-C6-C7-C8 93°; C6-C7-C8-C9 159°; C6-C11-N12-H22 166° | 0.00 |
| 2 | C5-C6-C7-C8 102°; C6-C7-C8-C9 -86°; C6-C11-N12-H22 -23° | 1.89 |
| 3 | C5-C6-C7-C8 97°; C6-C7-C8-C9 -88°; C6-C11-N12-H22 162° | 2.34 |
| 4 | C5-C6-C7-C8 2°; C6-C7-C8-C9 -84°; C6-C11-N12-H22 161° | 2.53 |

## C/C(=C\C1CC1)C(=O)O

| conformer | shape | relative energy (kcal/mol) |
| --- | --- | --- |
| 1 | C2-C3-C4-C5 -146°; C1-C2-C7-O8 -1°; C2-C7-O9-H19 180° | 0.00 |
| 2 | C2-C3-C4-C5 -145°; C1-C2-C7-O8 -180°; C2-C7-O9-H19 180° | 0.36 |
| 3 | C2-C3-C4-C5 -35°; C1-C2-C7-O8 0°; C2-C7-O9-H19 -180° | 3.86 |
| 4 | C2-C3-C4-C5 -36°; C1-C2-C7-O8 -179°; C2-C7-O9-H19 -180° | 4.30 |
| 5 | C2-C3-C4-C5 143°; C1-C2-C7-O8 -22°; C2-C7-O9-H19 -10° | 5.95 |

## Oc1ccc(/C=N/c2cncnc2O)cc1

| conformer | shape | relative energy (kcal/mol) |
| --- | --- | --- |
| 1 | H17-O1-C2-C3 180°; C4-C5-C6-N7 -176°; C6-N7-C8-C9 35°; N12-C13-O14-H23 177°; hydrogen bond O14-H···N7 2.12 Å | 0.00 |
| 2 | H17-O1-C2-C3 -180°; C4-C5-C6-N7 -4°; C6-N7-C8-C9 -37°; N12-C13-O14-H23 -177°; hydrogen bond O14-H···N7 2.13 Å | 0.04 |
| 3 | H17-O1-C2-C3 0°; C4-C5-C6-N7 -1°; C6-N7-C8-C9 155°; N12-C13-O14-H23 2° | 0.38 |

## C=CC/C=N/C(=O)CCO

| conformer | shape | relative energy (kcal/mol) |
| --- | --- | --- |
| 1 | C1-C2-C3-C4 113°; C2-C3-C4-N5 114°; C4-N5-C6-O7 -55°; N5-C6-C8-C9 178°; C6-C8-C9-O10 62°; hydrogen bond O10-H···O7 2.20 Å | 0.00 |
| 2 | C1-C2-C3-C4 -118°; C2-C3-C4-N5 123°; C4-N5-C6-O7 -50°; N5-C6-C8-C9 -173°; C6-C8-C9-O10 -64°; hydrogen bond O10-H···O7 2.14 Å | 0.30 |
| 3 | C1-C2-C3-C4 -15°; C2-C3-C4-N5 119°; C4-N5-C6-O7 -56°; N5-C6-C8-C9 178°; C6-C8-C9-O10 62°; hydrogen bond O10-H···O7 2.19 Å | 0.41 |
| 4 | C1-C2-C3-C4 -116°; C2-C3-C4-N5 123°; C4-N5-C6-O7 -43°; N5-C6-C8-C9 55°; C6-C8-C9-O10 -73°; hydrogen bond O10-H···N5 2.05 Å | 1.08 |
| 5 | C1-C2-C3-C4 113°; C2-C3-C4-N5 114°; C4-N5-C6-O7 -42°; N5-C6-C8-C9 -23°; C6-C8-C9-O10 71°; hydrogen bond O10-H···N5 2.08 Å | 1.49 |

## C/C=C\P(=O)(OC)OC

| conformer | shape | relative energy (kcal/mol) |
| --- | --- | --- |
| 1 | C2-C3-P4-O5 6°; C3-P4-O6-C7 86°; C3-P4-O8-C9 -179° | 0.00 |
| 2 | C2-C3-P4-O5 -173°; C3-P4-O6-C7 171°; C3-P4-O8-C9 -83° | 1.20 |
| 3 | C2-C3-P4-O5 -180°; C3-P4-O6-C7 76°; C3-P4-O8-C9 -76° | 1.89 |
| 4 | C2-C3-P4-O5 52°; C3-P4-O6-C7 -52°; C3-P4-O8-C9 -170° | 2.00 |